Calculated dissociation curves (isolated molecules, molecules kept rigid in the shapes that they have in contact, zero with the same shapes far apart, machine-learned potential, ±0.1 kcal/mol)

**C=CC[C@@H]1C=N1 and N-methylacetamide (CNC(C)=O), N···H**

distance (Å)	interaction energy (kcal/mol)
1.71	-3.4
1.91	-6.4
2.11	-7.1
2.31	-6.7
2.51	-6.0
2.81	-4.8
3.11	-3.7
3.61	-2.4
4.11	-1.6
5.11	-0.8
6.11	-0.5
8.11	-0.2

**C=C(C)CS and hydrogen cyanide (C#N), S···H**

distance (Å)	interaction energy (kcal/mol)
2.30	-3.1
2.50	-4.4
2.70	-4.8
2.90	-4.6
3.10	-4.2
3.40	-3.5
3.70	-2.8
4.20	-1.9
4.70	-1.3
5.70	-0.6
6.70	-0.3
8.70	-0.1

**C[P@@H]Br and dimethyl sulfide (CSC), P···S**

distance (Å)	interaction energy (kcal/mol)
2.77	-3.5
2.97	-5.2
3.17	-5.6
3.37	-5.3
3.57	-4.8
3.87	-3.8
4.17	-2.9
4.67	-1.8
5.17	-1.1
6.17	-0.4
7.17	-0.2
9.17	-0.1

**CN(C)[C@@H]1CO1 and methane (C), C···C**

distance (Å)	interaction energy (kcal/mol)
3.37	-0.7
3.57	-1.4
3.77	-1.6
3.97	-1.5
4.17	-1.3
4.47	-1.0
4.77	-0.8
5.27	-0.4
5.77	-0.3
6.77	-0.1
7.77	0.0
9.77	0.0

**CC([SiH3])=S and toluene (Cc1ccccc1), Si···C**

distance (Å)	interaction energy (kcal/mol)
3.22	-3.2
3.42	-5.6
3.62	-6.1
3.82	-5.8
4.02	-5.1
4.32	-4.0
4.62	-3.0
5.12	-1.9
5.62	-1.2
6.62	-0.5
7.62	-0.3
9.62	-0.1

**N#C[C@@H](Br)CF and N-methylacetamide (CNC(C)=O), C···O**

distance (Å)	interaction energy (kcal/mol)
2.52	-4.8
2.72	-8.4
2.92	-9.2
3.12	-8.7
3.32	-7.8
3.62	-6.2
3.92	-4.9
4.42	-3.2
4.92	-2.2
5.92	-1.1
6.92	-0.7
8.92	-0.3